**Reaction thermochemistry (computed, gas phase, 298.15 K, ±3 kJ/mol)**

| reaction | heat of reaction (kJ/mol) | ΔG (kJ/mol) |
| --- | --- | --- |
| O=C(CCl)NNC(=O)NC(F)(F)F + Cl (hydrogen chloride) = CC(=O)NNC(=O)NC(F)(F)F + ClCl (chlorine) | 104 | 101 |
| CC(=O)O (acetic acid) + NNC(=O)NC(F)(F)F = CC(=O)NNC(=O)NC(F)(F)F + O (water) | -2 | 5 |
| CC(=O)NN + O=C(O)NC(F)(F)F = CC(=O)NNC(=O)NC(F)(F)F + O (water) | -2 | 8 |
| CC (ethane) + O=CNNC(=O)NC(F)(F)F = CC(=O)NNC(=O)NC(F)(F)F + C (methane) | -42 | -39 |
| NNC(=O)NNC(=O)CCl + Cl (hydrogen chloride) = CC(=O)NNC(=O)NN + ClCl (chlorine) | 101 | 99 |
| CC(=O)O (acetic acid) + NNC(=O)NN = CC(=O)NNC(=O)NN + O (water) | -12 | -7 |
| CC (ethane) + NNC(=O)NNC=O = CC(=O)NNC(=O)NN + C (methane) | -45 | -42 |
| CC(=O)NN + O=C(O)NS = CC(=O)NNC(=O)NS + O (water) | -12 | -5 |
| O=C(CCl)NNC(=O)NS + Cl (hydrogen chloride) = CC(=O)NNC(=O)NS + ClCl (chlorine) | 107 | 103 |
| CC (ethane) + O=CNNC(=O)NS = CC(=O)NNC(=O)NS + C (methane) | -41 | -39 |
| CC(=O)O (acetic acid) + NNC(=O)NS = CC(=O)NNC(=O)NS + O (water) | -6 | 1 |
| CC(=O)O (acetic acid) + CS(=O)(=O)NC(=O)NN = CC(=O)NNC(=O)NS(C)(=O)=O + O (water) | -17 | -7 |
| CS(=O)(=O)NC(=O)NNC(=O)CCl + Cl (hydrogen chloride) = CC(=O)NNC(=O)NS(C)(=O)=O + ClCl (chlorine) | 104 | 99 |
| CC (ethane) + CS(=O)(=O)NC(=O)NNC=O = CC(=O)NNC(=O)NS(C)(=O)=O + C (methane) | -42 | -41 |
| CC(=O)NNC(=O)O + CS(N)(=O)=O = CC(=O)NNC(=O)NS(C)(=O)=O + O (water) | -11 | -1 |